# Computed heats of reaction (isolated molecules, 298.15 K, ±0.03 eV)

reaction                                                                     type                                heat of reaction (eV)
CC(=O)Nc1cncs1 + water (O) -> acetic acid (CC(=O)O) + Nc1cncs1               hydrolysis of the C(=O)-N bond      0.143
CN(C)C1C2CC21 + chlorine (ClCl) -> CN(C)C1C2CC21Cl + hydrogen chloride (Cl)  chlorination of a saturated carbon  -1.176